Bond dissociation enthalpy by substituent, calculated (gas phase, 298.15 K, ±0.5 kcal/mol)

substituent,molecule,product,bond dissociation enthalpy (kcal/mol)
vinyl,C=CC(O)C(=O)OCF,C=C[C](O)C(=O)OCF + [H],72.2
formyl,O=CC(O)C(=O)OCF,O=C[C](O)C(=O)OCF + [H],75.7
ethynyl,C#CC(O)C(=O)OCF,C#C[C](O)C(=O)OCF + [H],77.5
methylthio,CSC(O)C(=O)OCF,CS[C](O)C(=O)OCF + [H],80.3
mercapto,O=C(OCF)C(O)S,O=C(OCF)[C](O)S + [H],81.2
methyl,CC(O)C(=O)OCF,C[C](O)C(=O)OCF + [H],81.3
methoxycarbonyl,COC(=O)C(O)C(=O)OCF,COC(=O)[C](O)C(=O)OCF + [H],81.6
ethyl,CCC(O)C(=O)OCF,CC[C](O)C(=O)OCF + [H],82.3
hydroxy,O=C(OCF)C(O)O,O=C(OCF)[C](O)O + [H],82.9
aminomethyl,NCC(O)C(=O)OCF,NC[C](O)C(=O)OCF + [H],83.3
tert-butyl,CC(C)(C)C(O)C(=O)OCF,CC(C)(C)[C](O)C(=O)OCF + [H],84.5
bromo,O=C(OCF)C(O)Br,O=C(OCF)[C](O)Br + [H],89.9